# Computed geometry (isolated molecules, Å, at the energy minimum)

27
C8H12N4O3
H -2.57 -2.08 1.09
N -1.03 2.33 -0.60
H 1.26 -2.29 2.77
C 2.33 0.64 -0.18
C -1.78 -2.26 1.79
O 3.17 0.93 -1.01
H 1.07 0.96 -2.54
H 0.52 2.48 0.80
C 0.84 0.73 -0.43
H -0.75 2.44 -2.64
O 0.15 -0.01 0.56
N -1.91 -2.74 2.99
N -0.47 -2.01 1.51
H 1.06 -1.83 0.14
C 0.37 2.18 -0.24
H 0.76 -0.71 -2.08
H 0.98 2.83 -0.88
H 2.61 0.31 0.83
N -0.65 -2.81 3.55
H -1.60 1.85 0.08
C 0.49 0.32 -1.87
H -2.35 1.85 -2.12
C -1.29 1.82 -1.91
C 0.19 -2.37 2.65
C 0.07 -1.40 0.33
H -0.59 -1.62 -0.50
O -0.89 0.46 -2.10
SMILES: O=C[C@@]1(OCn2cnnc2)CNCOC1